## Bond dissociation enthalpy by substituent (calculated, isolated molecules, 298.15 K, ±1.9 kJ/mol)

substituent	molecule	product	bond dissociation enthalpy (kJ/mol)
nitro	COCCCC[N+](=O)[O-]	COC[CH]CC[N+](=O)[O-] + [H]	417
2-oxopropyl	COCCCCCC(C)=O	COC[CH]CCCC(C)=O + [H]	417
fluoromethyl	COCCCCCF	COC[CH]CCCF + [H]	418
chloromethyl	COCCCCCCl	COC[CH]CCCCl + [H]	418
trimethylsilyl	COCCCC[Si](C)(C)C	COC[CH]CC[Si](C)(C)C + [H]	419
trifluoromethoxy	COCCCCOC(F)(F)F	COC[CH]CCOC(F)(F)F + [H]	419
dimethylamino	COCCCCN(C)C	COC[CH]CCN(C)C + [H]	419
chloro	COCCCCCl	COC[CH]CCCl + [H]	419